Geometry and vibrations of CO/C(CC(F)(F)F)=N\Cc1ccc(F)cc1, C11H11F4NO (computed, isolated molecules, Å, at the energy minimum)

28
CO/C(CC(F)(F)F)=N\Cc1ccc(F)cc1
H 1.415 1.936 2.869
C -0.303 -0.932 -0.087
F -0.110 -2.042 -5.593
C 0.110 -0.480 -3.852
O -0.194 -0.185 2.433
C -0.214 -1.207 -1.567
C -0.430 -2.792 -3.390
H -0.435 -0.771 4.336
C -0.144 -1.769 -4.276
N 0.304 0.339 0.268
H -0.680 -3.289 -1.326
F -1.121 2.773 2.802
C -0.461 -2.499 -2.033
F 0.442 4.205 2.406
H 0.332 0.288 -4.578
H -1.354 -0.931 0.220
C 0.058 0.044 3.817
H -0.363 0.989 4.149
C 0.073 -0.204 -2.488
C 0.919 1.969 1.903
H 1.641 2.256 1.145
C -0.115 3.070 1.965
H -0.619 -3.788 -3.763
H 0.273 0.794 -2.130
C 0.332 0.643 1.495
H 0.170 -1.747 0.468
F -0.654 3.323 0.776
H 1.125 0.008 4.032

Frequencies (harmonic, cm-1): 12, 14, 38, 54, 93, 106, 129, 149, 185, 214, 250, 255, 272, 331, 362, 397, 417, 423, 485, 502, 533, 535, 544, 593, 641, 653, 707, 731, 791, 828, 840, 846, 862, 864, 939, 947, 981, 997, 1035, 1062, 1111, 1125, 1130, 1174, 1180, 1181, 1210, 1224, 1259, 1261, 1276, 1299, 1317, 1320, 1338, 1384, 1398, 1448, 1469, 1475, 1488, 1515, 1523, 1553, 1645, 1662, 1738, 3011, 3047, 3048, 3106, 3136, 3166, 3169, 3172, 3207, 3214, 3220
Zero-point energy: 549 kJ/mol
Entropy at 298.15 K (vibrations below 60 cm^-1 counted as 60): 536.4 J/(mol K)
Rotational constants (GHz): 1.026, 0.178, 0.158